# Computed tautomers (isolated molecules, 298.15 K, ±0.009 to 0.03 eV)

tautomer A: tautomer B; ΔH (A to B) (eV); ΔG (A to B) (eV)
CS(=O)(=O)C(Br)N=C(O)c1ccccc1: CS(=O)(=O)C(Br)NC(=O)c1ccccc1; -0.411; -0.436
Cc1ccc(C2C(O)=NC2P(C)C)cc1: Cc1ccc(C2C(=O)NC2P(C)C)cc1; -0.622; -0.627
Cc1ccc(C2=C(O)NC2P(C)C)cc1: Cc1ccc(C2C(=O)NC2P(C)C)cc1; -1.052; -1.053
COC(O)=NC(=O)c1nnns1: COC(=O)NC(=O)c1nnns1; -0.450; -0.493
COC(=O)N=C(O)c1nnns1: COC(=O)NC(=O)c1nnns1; -0.347; -0.384
O=C(Cc1ccc(Cl)cc1)C(O)CO: O=CC(O)C(O)Cc1ccc(Cl)cc1; 0.083; 0.090
OC=C(O)C(O)Cc1ccc(Cl)cc1: O=CC(O)C(O)Cc1ccc(Cl)cc1; -0.328; -0.313
OCC(O)C(O)=Cc1ccc(Cl)cc1: O=CC(O)C(O)Cc1ccc(Cl)cc1; -0.208; -0.222
O=C(CO)C(O)Cc1ccc(Cl)cc1: O=CC(O)C(O)Cc1ccc(Cl)cc1; 0.055; 0.058
CC(O)=C1C=C(O)N(C=O)CC1: CC(=O)C1CCN(C=O)C(=O)C1; -0.896; -0.935
CC(O)=C1CCN(C=O)C(=O)C1: CC(=O)C1CCN(C=O)C(=O)C1; -0.424; -0.438
C=C(O)C1CCN(C=O)C(=O)C1: CC(=O)C1CCN(C=O)C(=O)C1; -0.460; -0.485
C=C(O)C1C=C(O)N(C=O)CC1: CC(=O)C1CCN(C=O)C(=O)C1; -1.102; -1.163
OC1=C(Br)C(c2ccc(C(F)(F)F)cc2)N1: O=C1NC(c2ccc(C(F)(F)F)cc2)C1Br; -1.279; -1.273
OC1=NC(c2ccc(C(F)(F)F)cc2)C1Br: O=C1NC(c2ccc(C(F)(F)F)cc2)C1Br; -0.608; -0.612
CCC(C)(C)C(=N)O: CCC(C)(C)C(N)=O; -0.465; -0.497
O=CC1CC=C(O)C(Cl)C1: O=CC1CCC(=O)C(Cl)C1; -0.327; -0.339
OC=C1CC=C(O)C(Cl)C1: O=CC1CCC(=O)C(Cl)C1; -0.654; -0.659
O=C1CCC(=CO)CC1Cl: O=CC1CCC(=O)C(Cl)C1; -0.320; -0.314
OC=C1CCC(O)=C(Cl)C1: O=CC1CCC(=O)C(Cl)C1; -0.546; -0.550
O=CCO: OC=CO; 0.320; 0.301
Nc1ccc(N=C(S)Nc2ccco2)cc1: Nc1ccc(NC(=S)Nc2ccco2)cc1; -0.332; -0.289
Nc1ccc(NC(S)=Nc2ccco2)cc1: Nc1ccc(NC(=S)Nc2ccco2)cc1; -0.341; -0.332
Nc1ccc(NC(=S)N=C2CC=CO2)cc1: Nc1ccc(NC(=S)Nc2ccco2)cc1; -0.303; -0.330
Nc1ccc(N=C(S)N=C2CC=CO2)cc1: Nc1ccc(NC(=S)Nc2ccco2)cc1; -0.629; -0.618
COc1ccc(C(O)=C2CC2)cc1: COc1ccc(C(=O)C2CC2)cc1; -0.979; -0.964
CC(O)=CC(O)(O)Cc1ccc(C)cc1: CC(=O)CC(O)(O)Cc1ccc(C)cc1; -0.403; -0.418
C=C(O)CC(O)(O)Cc1ccc(C)cc1: CC(=O)CC(O)(O)Cc1ccc(C)cc1; -0.468; -0.492